## Bond dissociation enthalpy by substituent (computed, gas phase, 298.15 K, machine-learned potential, ±2 kJ/mol)

substituent: molecule | product | bond dissociation enthalpy (kJ/mol)
- hydroxymethyl: C=C(C)C(CO)CCO | [CH2]C(CCO)C(=C)C + [OH] | 395
- cyanomethyl: C=C(C)C(CO)CCC#N | [CH2]C(CCC#N)C(=C)C + [OH] | 396
- methoxymethyl: C=C(C)C(CO)CCOC | [CH2]C(CCOC)C(=C)C + [OH] | 396
- ethyl: C=C(C)C(CO)CCC | [CH2]C(CCC)C(=C)C + [OH] | 398
- H: C=C(C)C(C)CO | [CH2]C(C)C(=C)C + [OH] | 400
- trimethylsilyl: C=C(C)C(CO)C[Si](C)(C)C | [CH2]C(C[Si](C)(C)C)C(=C)C + [OH] | 402